Bond strengths of CC(C)(C)CC(=O)c1cccc(Cl)c1, computed (gas phase, 298.15 K, machine-learned potential, ±0.6 kcal/mol)

bond: radicals formed; bond dissociation enthalpy (kcal/mol)
C-C: C[C](C)C + [CH2]C(=O)c1cccc(Cl)c1; 80.5
C-C: [CH2]C(C)(C)C + O=[C]c1cccc(Cl)c1; 84.2
C-C: [CH3] + C[C](C)CC(=O)c1cccc(Cl)c1; 86.0
C-H: CC(C)(C)[CH]C(=O)c1cccc(Cl)c1 + [H]; 92.2
C-C: CC(C)(C)C[C]=O + Clc1c[c]ccc1; 96.3
C-Cl: CC(C)(C)CC(=O)c1c[c]ccc1 + [Cl]; 96.5
C-H: [CH2]C(C)(C)CC(=O)c1cccc(Cl)c1 + [H]; 102.3
C-H: CC(C)(C)CC(=O)c1[c]ccc(Cl)c1 + [H]; 112.2
C-H: CC(C)(C)CC(=O)c1c[c]cc(Cl)c1 + [H]; 112.8
C-H: CC(C)(C)CC(=O)c1[c]c(Cl)ccc1 + [H]; 113.0
C-H: CC(C)(C)CC(=O)c1cc[c]c(Cl)c1 + [H]; 114.6